Conformers, computed (gas phase, atoms numbered as in the SMILES, hydrogens last, machine-learned potential, ±0.1 kcal/mol)

Cn1ccc(O)c1[C@@H](CCO)[C@](N)(O)c1oc(O)nc1Br:

conformer  shape                                                                                                                                                                energy above the lowest (kcal/mol)
1          C4-C5-O6-H27 146°; C5-C7-C8-C9 -62°; C7-C8-C9-C10 -116°; C8-C9-C10-O11 -62°; C9-C10-O11-H33 174°; hydrogen bond O6-H···N13 1.88 Å; hydrogen bond O14-H···O11 1.95 Å  0.00
2          C4-C5-O6-H27 152°; C5-C7-C8-C9 -51°; C7-C8-C9-C10 -52°; C8-C9-C10-O11 -57°; C9-C10-O11-H33 179°; hydrogen bond O6-H···O14 2.06 Å                                     1.88
3          C4-C5-O6-H27 -148°; C5-C7-C8-C9 142°; C7-C8-C9-C10 -58°; C8-C9-C10-O11 -64°; C9-C10-O11-H33 165°; hydrogen bond O6-H···O14 2.26 Å                                    3.25
4          C4-C5-O6-H27 0°; C5-C7-C8-C9 -55°; C7-C8-C9-C10 -61°; C8-C9-C10-O11 -57°; C9-C10-O11-H33 -174°                                                                       4.33
5          C4-C5-O6-H27 10°; C5-C7-C8-C9 -64°; C7-C8-C9-C10 -179°; C8-C9-C10-O11 -88°; C9-C10-O11-H33 -83°; hydrogen bond N13-H···O11 2.08 Å                                    5.62

CC#CC[C@@H](O)[C@H](O)Br:

conformer  shape                                                                                                      energy above the lowest (kcal/mol)
1          C3-C4-C5-O6 177°; C4-C5-O6-H16 -172°; C4-C5-C7-O8 -66°; C5-C7-O8-H18 -40°; hydrogen bond O8-H···O6 2.22 Å  0.00
2          C3-C4-C5-O6 178°; C4-C5-O6-H16 -171°; C4-C5-C7-O8 -66°; C5-C7-O8-H18 -40°; hydrogen bond O8-H···O6 2.21 Å  0.00
3          C3-C4-C5-O6 177°; C4-C5-O6-H16 71°; C4-C5-C7-O8 64°; C5-C7-O8-H18 -43°                                     0.82
4          C3-C4-C5-O6 69°; C4-C5-O6-H16 -169°; C4-C5-C7-O8 -66°; C5-C7-O8-H18 -40°; hydrogen bond O8-H···O6 2.21 Å   1.67
5          C3-C4-C5-O6 55°; C4-C5-O6-H16 -46°; C4-C5-C7-O8 -72°; C5-C7-O8-H18 -42°; hydrogen bond O8-H···O6 2.11 Å    1.77

CC(=O)CC[C@@H](C)CN:

conformer  shape                                                                                                                     energy above the lowest (kcal/mol)
1          C1-C2-C4-C5 -159°; C2-C4-C5-C6 85°; C4-C5-C6-C7 171°; C5-C6-C8-N9 -63°; C6-C8-N9-H23 79°; hydrogen bond N9-H···O3 2.16 Å  0.00
2          C1-C2-C4-C5 162°; C2-C4-C5-C6 -82°; C4-C5-C6-C7 -68°; C5-C6-C8-N9 -75°; C6-C8-N9-H23 -78°                                 0.77
3          C1-C2-C4-C5 -168°; C2-C4-C5-C6 72°; C4-C5-C6-C7 72°; C5-C6-C8-N9 65°; C6-C8-N9-H23 52°                                    0.96
4          C1-C2-C4-C5 -177°; C2-C4-C5-C6 175°; C4-C5-C6-C7 62°; C5-C6-C8-N9 62°; C6-C8-N9-H23 167°                                  1.26

C=C(N)CN(CO)[C@@]1(S(C)(=O)=O)CC[C@@H](C=O)CS1:

conformer  shape                                                                                                                                                                             energy above the lowest (kcal/mol)
1          C1-C2-N3-H22 -18°; C1-C2-C4-N5 133°; C2-C4-N5-C6 89°; C4-N5-C6-O7 -88°; N5-C6-O7-H28 -71°; N5 on C8 equatorial; S9 on C8 axial; C16 on C15 axial; hydrogen bond N3-H···O7 1.98 Å  0.00
2          C1-C2-N3-H22 -21°; C1-C2-C4-N5 -128°; C2-C4-N5-C6 50°; C4-N5-C6-O7 -102°; N5-C6-O7-H28 55°; hydrogen bond N3-H···O12 2.07 Å                                                       1.08
3          C1-C2-N3-H22 148°; C1-C2-C4-N5 113°; C2-C4-N5-C6 -80°; C4-N5-C6-O7 -60°; N5-C6-O7-H28 -70°; hydrogen bond O7-H···O12 1.91 Å                                                       2.23
4          C1-C2-N3-H22 19°; C1-C2-C4-N5 4°; C2-C4-N5-C6 100°; C4-N5-C6-O7 -52°; N5-C6-O7-H28 -49°; N5 on C8 equatorial; S9 on C8 axial; C16 on C15 axial                                    5.17
5          C1-C2-N3-H22 145°; C1-C2-C4-N5 1°; C2-C4-N5-C6 79°; C4-N5-C6-O7 79°; N5-C6-O7-H28 -77°                                                                                            5.93